Computed positions (Å), displacements from the relaxed shape (Å), forces (eV/Å, ±0.009) and work on the way back, half of force times distance (eV), a distorted molecule. Atoms in the order of the SMILES, hydrogens last

C=C[C@H](CO)OC(=O)CC(F)(F)F:

| atom | x (Å) | y (Å) | z (Å) | dx (Å) | dy (Å) | dz (Å) | Fx (eV/Å) | Fy (eV/Å) | Fz (eV/Å) | work (eV) |
| --- | --- | --- | --- | --- | --- | --- | --- | --- | --- | --- |
| C1 | -2.058 | -0.902 | 1.783 | 0.047 | 0.007 | 0.027 | -0.443 | -0.722 | 1.541 | -0.008 |
| C2 | -2.362 | -0.470 | 0.578 | -0.008 | -0.058 | 0.030 | 0.059 | 1.577 | -1.064 | 0.062 |
| C3 | -1.293 | -0.017 | -0.388 | 0.024 | 0.017 | 0.072 | -1.341 | 1.211 | -1.616 | 0.064 |
| C4 | -1.333 | -0.887 | -1.583 | -0.004 | 0.073 | 0.081 | 1.424 | -4.296 | -2.174 | 0.248 |
| O5 | -0.444 | -0.549 | -2.681 | -0.026 | -0.003 | -0.025 | 0.820 | 0.280 | 1.522 | 0.030 |
| O6 | 0.015 | -0.089 | 0.108 | 0.000 | 0.061 | 0.030 | 0.073 | -2.099 | -0.403 | 0.070 |
| C7 | 0.535 | 0.945 | 0.668 | 0.006 | -0.003 | 0.013 | 0.321 | 3.296 | 1.466 | -0.006 |
| O8 | -0.032 | 2.009 | 0.871 | 0.024 | 0.030 | 0.044 | 0.455 | -1.111 | -0.293 | 0.018 |
| C9 | 1.970 | 0.727 | 1.095 | 0.003 | 0.023 | 0.041 | -0.844 | -3.899 | -4.193 | 0.132 |
| C10 | 2.933 | 0.790 | -0.107 | 0.029 | 0.009 | 0.020 | -2.431 | -0.253 | -0.774 | 0.044 |
| F11 | 2.822 | 1.941 | -0.775 | -0.001 | -0.017 | -0.028 | -0.124 | 0.054 | 0.048 | 0.001 |
| F12 | 4.164 | 0.670 | 0.255 | -0.004 | 0.052 | -0.016 | 1.513 | -0.468 | 0.459 | 0.019 |
| F13 | 2.626 | -0.200 | -1.010 | -0.026 | -0.033 | 0.030 | 0.485 | 0.546 | 0.633 | 0.006 |
| H14 | -0.992 | -1.084 | 2.089 | 0.103 | -0.022 | -0.017 | -1.414 | 0.299 | -0.145 | 0.075 |
| H15 | -2.925 | -1.089 | 2.472 | -0.012 | 0.076 | 0.047 | 1.360 | -0.107 | -0.493 | 0.024 |
| H16 | -3.396 | -0.271 | 0.218 | -0.020 | -0.006 | -0.002 | 0.865 | -0.322 | 0.511 | 0.008 |
| H17 | -1.445 | 1.003 | -0.846 | 0.017 | 0.007 | -0.058 | -0.123 | -0.612 | 1.176 | 0.037 |
| H18 | -1.058 | -2.031 | -1.309 | 0.065 | -0.052 | 0.017 | -0.748 | 2.445 | -0.153 | 0.089 |
| H19 | -2.280 | -0.949 | -2.124 | 0.038 | -0.006 | -0.008 | -0.248 | 0.312 | 0.793 | 0.009 |
| H20 | 0.474 | -0.641 | -2.333 | 0.010 | -0.064 | -0.058 | -0.996 | 0.171 | -0.459 | -0.003 |
| H21 | 2.269 | 1.417 | 1.715 | 0.002 | -0.053 | -0.047 | 1.298 | 3.671 | 3.473 | 0.178 |
| H22 | 2.083 | -0.275 | 1.502 | 0.006 | 0.008 | 0.006 | 0.041 | 0.028 | 0.143 | -0.001 |

Sum of the work: 1.096 eV. Energy above the relaxed shape: 1.075 eV